Computed geometry and vibrations (gas phase, Å, at the energy minimum)

**O=Cc1c(C(F)(F)F)cnn1CCO, C7H7F3N2O2**

21
O=Cc1c(C(F)(F)F)cnn1CCO
O -0.27 -0.40 -2.45
C 0.43 0.30 -1.76
C 0.25 0.53 -0.33
C 1.07 1.25 0.54
C 2.32 1.96 0.21
F 2.81 2.59 1.28
F 3.28 1.13 -0.23
F 2.14 2.88 -0.75
C 0.45 1.15 1.79
N -0.67 0.43 1.71
N -0.78 0.07 0.43
C -1.90 -0.77 0.04
C -1.56 -2.25 0.18
O -0.43 -2.63 -0.57
H 1.29 0.84 -2.19
H 0.77 1.56 2.73
H -2.15 -0.53 -0.99
H -2.72 -0.51 0.70
H -2.45 -2.82 -0.10
H -1.33 -2.47 1.22
H -0.54 -2.30 -1.46

Frequencies (harmonic, cm-1): 25, 55, 88, 113, 124, 146, 178, 223, 239, 303, 332, 361, 388, 417, 434, 503, 531, 565, 614, 684, 718, 725, 744, 804, 886, 888, 966, 1010, 1017, 1060, 1122, 1133, 1173, 1186, 1219, 1239, 1268, 1295, 1354, 1394, 1405, 1414, 1428, 1443, 1476, 1485, 1511, 1520, 1600, 1737, 3013, 3020, 3094, 3111, 3158, 3275, 3800
Zero-point energy: 4.031 eV
Entropy at 298.15 K (vibrations below 60 cm^-1 counted as 60): 470.5 J/(mol K)
Rotational constants (GHz): 1.274, 0.458, 0.393

**CS(=O)(=O)c1ccc(C(F)(F)F)o1, C6H5F3O3S**

18
CS(=O)(=O)c1ccc(C(F)(F)F)o1
C 0.63 -2.00 -1.91
S 0.51 -0.26 -2.15
O -0.71 0.02 -2.84
O 1.76 0.24 -2.63
C 0.37 0.36 -0.52
C 1.22 1.13 0.21
C 0.56 1.36 1.46
C -0.61 0.69 1.38
C -1.73 0.53 2.34
F -1.97 -0.76 2.61
F -1.43 1.14 3.48
F -2.87 1.04 1.88
O -0.76 0.07 0.18
H -0.26 -2.34 -1.39
H 0.67 -2.43 -2.91
H 1.53 -2.22 -1.36
H 2.18 1.50 -0.12
H 0.91 1.93 2.30

Frequencies (harmonic, cm-1): 30, 46, 91, 94, 143, 188, 214, 262, 293, 319, 381, 404, 411, 462, 504, 550, 567, 598, 646, 716, 755, 783, 834, 902, 946, 956, 979, 984, 1031, 1129, 1172, 1202, 1210, 1227, 1256, 1336, 1355, 1400, 1404, 1459, 1463, 1561, 1647, 3060, 3166, 3179, 3276, 3286
Zero-point energy: 3.092 eV
Entropy at 298.15 K (vibrations below 60 cm^-1 counted as 60): 457.7 J/(mol K)
Rotational constants (GHz): 1.681, 0.376, 0.350

**OOC/C=C\C(F)(F)F, C4H5F3O2**

14
OOC/C=C\C(F)(F)F
O 0.10 1.45 2.53
O 1.16 1.48 1.54
C 0.60 0.94 0.36
C 0.24 -0.50 0.54
C -0.28 -1.35 -0.34
C -0.64 -1.02 -1.75
F -0.27 0.22 -2.11
F -1.96 -1.11 -1.96
F -0.05 -1.86 -2.61
H -0.02 2.39 2.68
H -0.26 1.54 0.04
H 1.40 1.07 -0.38
H 0.45 -0.88 1.54
H -0.48 -2.37 -0.07

Frequencies (harmonic, cm-1): 12, 56, 128, 156, 177, 257, 300, 327, 459, 466, 538, 568, 600, 732, 743, 834, 856, 976, 1017, 1037, 1084, 1178, 1181, 1244, 1295, 1312, 1354, 1386, 1450, 1464, 1727, 3059, 3116, 3184, 3210, 3789
Zero-point energy: 2.558 eV
Entropy at 298.15 K (vibrations below 60 cm^-1 counted as 60): 401.6 J/(mol K)
Rotational constants (GHz): 3.951, 0.726, 0.714

**NCC1=C[C@H]1c1ccc([N+](=O)[O-])cc1, C10H10N2O2**

24
NCC1=C[C@H]1c1ccc([N+](=O)[O-])cc1
N -4.25 0.51 -0.16
C -3.14 -0.39 0.12
C -2.07 -0.43 -0.90
C -1.55 -0.04 -2.01
C -0.69 -0.97 -1.20
C 0.49 -0.48 -0.44
C 1.53 -1.36 -0.13
C 2.65 -0.93 0.58
C 2.71 0.39 0.98
N 3.87 0.86 1.73
O 3.91 2.03 2.07
O 4.75 0.04 1.99
C 1.70 1.30 0.68
C 0.59 0.85 -0.03
H -3.90 1.45 -0.28
H -4.70 0.25 -1.03
H -2.70 -0.12 1.08
H -3.54 -1.40 0.25
H -1.57 0.55 -2.91
H -0.60 -2.01 -1.51
H 1.47 -2.39 -0.45
H 3.45 -1.60 0.83
H 1.79 2.32 1.01
H -0.20 1.55 -0.27

Frequencies (harmonic, cm-1): 26, 41, 57, 75, 122, 160, 195, 240, 248, 301, 323, 382, 419, 432, 496, 532, 580, 636, 662, 706, 714, 735, 777, 814, 851, 872, 875, 889, 894, 982, 985, 994, 998, 1031, 1054, 1113, 1124, 1134, 1144, 1184, 1196, 1246, 1304, 1342, 1372, 1384, 1386, 1391, 1452, 1478, 1533, 1581, 1647, 1653, 1669, 1828, 3047, 3084, 3087, 3184, 3188, 3232, 3233, 3283, 3507, 3592
Zero-point energy: 5.064 eV
Entropy at 298.15 K (vibrations below 60 cm^-1 counted as 60): 475.0 J/(mol K)
Rotational constants (GHz): 1.874, 0.293, 0.271

**CCO[C@H]1C[C@H](S[C@H]2CC[C@@H](C)OC2)CN[C@H]1Nc1ccncn1, C17H28N4O2S**

52
CCO[C@H]1C[C@H](S[C@H]2CC[C@@H](C)OC2)CN[C@H]1Nc1ccncn1
C -3.46 2.24 2.26
C -1.98 2.10 1.93
O -1.70 0.85 1.31
C -1.90 0.85 -0.09
C -0.66 1.36 -0.83
C 0.49 0.37 -0.70
S 1.88 1.04 -1.63
C 3.21 -0.15 -1.31
C 4.51 0.45 -1.84
C 5.00 1.58 -0.94
C 5.06 1.13 0.51
C 5.42 2.25 1.46
O 3.80 0.61 0.94
C 3.40 -0.50 0.17
C 0.04 -0.99 -1.19
N -1.08 -1.44 -0.37
C -2.24 -0.58 -0.52
N -3.33 -1.04 0.29
C -4.01 -2.18 -0.02
C -4.94 -2.74 0.88
C -5.60 -3.86 0.46
N -5.41 -4.43 -0.74
C -4.50 -3.83 -1.50
N -3.78 -2.74 -1.21
H -3.65 3.20 2.73
H -3.77 1.45 2.94
H -4.07 2.17 1.36
H -1.65 2.92 1.28
H -1.39 2.12 2.84
H -2.76 1.47 -0.34
H -0.91 1.48 -1.89
H -0.38 2.34 -0.45
H 0.77 0.30 0.36
H 2.99 -1.08 -1.85
H 5.26 -0.34 -1.87
H 4.37 0.80 -2.86
H 4.32 2.43 -1.00
H 5.99 1.92 -1.26
H 5.81 0.32 0.60
H 4.66 3.03 1.40
H 5.45 1.89 2.48
H 6.39 2.67 1.20
H 4.16 -1.29 0.23
H 2.49 -0.87 0.62
H 0.85 -1.73 -1.09
H -0.21 -0.91 -2.26
H -1.36 -2.37 -0.66
H -2.58 -0.54 -1.56
H -3.24 -0.80 1.27
H -5.12 -2.29 1.85
H -6.34 -4.34 1.10
H -4.31 -4.27 -2.47

Frequencies (harmonic, cm-1): 13, 20, 37, 41, 49, 54, 68, 86, 102, 121, 142, 170, 182, 193, 212, 224, 233, 247, 271, 285, 294, 307, 343, 363, 382, 387, 396, 434, 442, 459, 472, 491, 504, 538, 552, 578, 616, 624, 642, 691, 714, 759, 788, 796, 804, 807, 834, 840, 870, 884, 887, 901, 912, 916, 934, 958, 963, 982, 995, 995, 1000, 1019, 1029, 1048, 1064, 1081, 1088, 1091, 1102, 1124, 1136, 1144, 1148, 1151, 1164, 1172, 1176, 1198, 1204, 1222, 1227, 1233, 1250, 1253, 1260, 1289, 1297, 1314, 1317, 1331, 1336, 1341, 1348, 1359, 1364, 1373, 1382, 1384, 1388, 1393, 1406, 1412, 1414, 1415, 1422, 1424, 1428, 1478, 1482, 1484, 1491, 1492, 1496, 1502, 1506, 1507, 1510, 1514, 1520, 1538, 1613, 1644, 2949, 2949, 2960, 2995, 3016, 3024, 3025, 3034, 3041, 3042, 3046, 3051, 3076, 3081, 3083, 3091, 3095, 3096, 3109, 3120, 3125, 3126, 3133, 3177, 3181, 3203, 3511, 3597
Zero-point energy: 12.289 eV
Entropy at 298.15 K (vibrations below 60 cm^-1 counted as 60): 677.4 J/(mol K)
Rotational constants (GHz): 0.419, 0.094, 0.084

**O=C[C@H]1CCC[C@H]1C(=O)O, C7H10O3**

20
O=C[C@H]1CCC[C@H]1C(=O)O
O 1.22 0.32 1.82
C 0.55 -0.68 1.67
C -0.12 -1.06 0.38
C -1.61 -0.69 0.48
C -1.62 0.83 0.26
C -0.41 1.14 -0.66
C 0.35 -0.20 -0.80
C 1.85 -0.13 -0.91
O 2.60 -1.02 -0.61
O 2.28 1.02 -1.46
H 0.34 -1.35 2.52
H 0.04 -2.13 0.22
H -2.15 -1.20 -0.32
H -2.06 -0.99 1.42
H -1.49 1.34 1.21
H -2.56 1.17 -0.17
H -0.72 1.51 -1.63
H 0.23 1.89 -0.21
H 0.02 -0.70 -1.71
H 3.24 0.95 -1.51

Frequencies (harmonic, cm-1): 50, 81, 120, 147, 167, 208, 312, 331, 452, 472, 576, 619, 648, 711, 772, 800, 836, 901, 908, 934, 973, 987, 1008, 1046, 1075, 1152, 1178, 1193, 1202, 1246, 1277, 1283, 1307, 1332, 1339, 1359, 1391, 1404, 1418, 1496, 1500, 1520, 1775, 1808, 2926, 3035, 3051, 3068, 3086, 3089, 3098, 3116, 3144, 3770
Zero-point energy: 4.507 eV
Entropy at 298.15 K (vibrations below 60 cm^-1 counted as 60): 403.1 J/(mol K)
Rotational constants (GHz): 2.076, 1.200, 1.001